Calculated effects of one substituent (isolated molecules):

Length of the C=O bond:

substituent: molecule | length of the C=O bond (Å)
- amino: COCN(C)C(=O)CN | 1.219
- phenyl: COCN(C)C(=O)Cc1ccccc1 | 1.222
- methylsulfonyl: COCN(C)C(=O)CS(C)(=O)=O | 1.222
- methylthio: COCN(C)C(=O)CSC | 1.223
- carbamoyl: COCN(C)C(=O)CC(N)=O | 1.226

Length of the C=S bond:

substituent: molecule | length of the C=S bond (Å)
- H: S=CCCCl | 1.614
- methoxycarbonyl: COC(=O)C(=S)CCCl | 1.615
- carboxy: O=C(O)C(=S)CCCl | 1.618
- isopropyl: CC(C)C(=S)CCCl | 1.623
- amino: NC(=S)CCCl | 1.644

Length of the N:N bond:

substituent: molecule | length of the N:N bond (Å)
- acetamido: CC(=O)Nc1ccc(C)nn1 | 1.331
- carbamoyl: Cc1ccc(C(N)=O)nn1 | 1.333
- nitro: Cc1ccc([N+](=O)[O-])nn1 | 1.334
- H: Cc1cccnn1 | 1.336
- acetoxy: CC(=O)Oc1ccc(C)nn1 | 1.339